**Tautomers (computed, isolated molecules, 298.15 K, ±2 kJ/mol)**

tautomer A	tautomer B	ΔH (A to B) (kJ/mol)	ΔG (A to B) (kJ/mol)
C=CC(OC(=O)CC1CC1)C(N)=O	C=CC(OC(O)=CC1CC1)C(N)=O	95.3	96.0
C=CC(OC(=O)CC1CC1)C(N)=O	C=CC(OC(O)=CC1CC1)C(=N)O	153.6	154.8
C=CC(OC(=O)CC1CC1)C(N)=O	C=CC(OC(=O)CC1CC1)=C(N)O	73.7	75.6
C=CC(OC(=O)CC1CC1)C(N)=O	C=CC(OC(=O)CC1CC1)C(=N)O	51.6	50.7
C=CC(OC(=O)CC1CC1)C1CC1	C=CC(OC(O)=CC1CC1)C1CC1	109.3	108.2